# Calculated vibrations (isolated molecules, harmonic)

## NC(=O)[C@@H]1[C@H]2CCC[C@H]21, C7H11NO

Frequencies (harmonic, cm-1): 58, 157, 164, 204, 242, 300, 307, 424, 553, 607, 637, 645, 738, 828, 864, 875, 893, 908, 916, 968, 1014, 1016, 1036, 1076, 1091, 1100, 1116, 1188, 1205, 1214, 1253, 1268, 1312, 1330, 1338, 1362, 1388, 1473, 1496, 1499, 1519, 1626, 1756, 3045, 3046, 3060, 3090, 3091, 3115, 3158, 3198, 3205, 3608, 3748
Zero-point energy: 457 kJ/mol
Entropy at 298.15 K (vibrations below 60 cm^-1 counted as 60): 377.6 J/(mol K)
Rotational constants (GHz): 3.734, 1.009, 1.002

## CCCC(=O)c1cccc(Cl)c1, C10H11ClO

Frequencies (harmonic, cm-1): 31, 74, 87, 96, 153, 199, 201, 250, 299, 322, 373, 410, 424, 472, 493, 598, 661, 695, 732, 754, 810, 848, 880, 915, 918, 946, 1008, 1015, 1022, 1070, 1100, 1112, 1128, 1146, 1180, 1234, 1257, 1299, 1333, 1334, 1343, 1411, 1421, 1447, 1464, 1498, 1510, 1513, 1516, 1620, 1640, 1747, 3020, 3034, 3056, 3061, 3091, 3115, 3120, 3196, 3214, 3216, 3219
Zero-point energy: 487 kJ/mol
Entropy at 298.15 K (vibrations below 60 cm^-1 counted as 60): 452.9 J/(mol K)
Rotational constants (GHz): 1.335, 0.414, 0.318